Reaction thermochemistry (calculated, gas phase, 298.15 K, ±3 kJ/mol)

reaction: type; reaction enthalpy (kJ/mol)
O=[N+]([O-])C1CCC(CO)CC1 + 3 [H][H] → NC1CCC(CO)CC1 + 2 O: reduction of the nitro group with hydrogen; -428.1